Bond lengths and angles (computed, isolated molecules, atoms numbered as in the SMILES, hydrogens last)

**CC[C@H]1[C@H]([N+](=O)[O-])C[C@H](Br)[C@H](C)[C@@H]2CCCCC[C@@]21C(=O)OC**

bond	length (Å)
C1-C2	1.525
C2-C3	1.553
C3-C4	1.537
C4-N5	1.508
N5=O6	1.221
N5-O7	1.222
C4-C8	1.530
C8-C9	1.516
C9-Br10	1.973
C9-C11	1.532
C11-C12	1.526
C11-C13	1.544
C13-C14	1.541
C14-C15	1.527
C15-C16	1.524
C16-C17	1.528
C17-C18	1.533
C18-C19	1.559
C19-C20	1.529
C20=O21	1.206
C20-O22	1.345
O22-C23	1.434
C19-C3	1.553
C19-C13	1.557

angle	value (degrees)
C1-C2-C3	113.4
C2-C3-C4	111.7
C2-C3-C19	111.4
C4-C3-C19	115.9
C3-C4-N5	107.1
C3-C4-C8	114.6
N5-C4-C8	105.7
C4-N5-O6	117.9
C4-N5-O7	117.1
O6-N5-O7	125.0
C4-C8-C9	112.5
C8-C9-Br10	106.4
C8-C9-C11	115.6
Br10-C9-C11	114.8

**CC[C@H]1[C@H]([N+](=O)[O-])C[C@H](Br)[C@@H](C)[C@@H]2CCCCC[C@@]21C(=O)OC**

bond	length (Å)
C1-C2	1.525
C2-C3	1.553
C3-C4	1.534
C4-N5	1.513
N5=O6	1.221
N5-O7	1.223
C4-C8	1.524
C8-C9	1.516
C9-Br10	1.972
C9-C11	1.528
C11-C12	1.529
C11-C13	1.562
C13-C14	1.538
C14-C15	1.527
C15-C16	1.525
C16-C17	1.546
C17-C18	1.526
C18-C19	1.575
C19-C20	1.522
C20=O21	1.208
C20-O22	1.342
O22-C23	1.433
C19-C3	1.551
C19-C13	1.559

angle	value (degrees)
C1-C2-C3	113.5
C2-C3-C4	107.9
C2-C3-C19	112.3
C4-C3-C19	117.3
C3-C4-N5	106.0
C3-C4-C8	120.5
N5-C4-C8	105.4
C4-N5-O6	117.9
C4-N5-O7	117.2
O6-N5-O7	124.9
C4-C8-C9	111.3
C8-C9-Br10	107.5
C8-C9-C11	116.4
Br10-C9-C11	107.9